Isomers, computed (gas phase, 298.15 K):

C10H8N4O2 (±3 kJ/mol)

isomer: enthalpy above the lowest of these (kJ/mol)
- Nc1cc(C(=O)Oc2cnccn2)ccn1: 0
- C=Cc1ncc(NC(=O)c2ccoc2)nn1: 182
- c1ccc2c(OCc3nnon3)[nH]cc2c1: 336

C7H15BO3 (±2 kJ/mol)

- CC(C)(C)C[C@H](C=O)B(O)O: 0
- OC[C@@H]1CC[C@@H](B(O)O)CC1: 0
- CC(C)[C@H](CC=O)CB(O)O: 16
- CC(C)(C)/C=C(\O)CB(O)O: 24
- OCC[C@H]1CC[C@@H](B(O)O)C1: 26
- CO[C@@H]1CC[C@H](B(O)O)CC1: 35
- COC[C@H]1CC[C@@H](B(O)O)C1: 45
- CC(C)(C)/C=C/OCB(O)O: 87

C12H22N2O3S (±1.2 kJ/mol)

- CC[C@H](C)[C@]1(OC)N[C@@H]2S[C@]2(C(C)=O)[C@H](N)CO1: 0
- CC[C@H](C)[C@]1(OC)N[C@H]2S[C@]2(C(C)=O)[C@@H](N)CO1: 57
- CC[C@H](C)[C@]1(OC)N[C@@H]2S[C@@]2(C(C)=O)[C@H](N)CO1: 64